Reaction enthalpies from bond strengths (calculated, gas phase, 298.15 K, bond dissociation enthalpies in kJ/mol, from a machine-learned potential, ±2 kJ/mol)

c1occ2c1CCC2 + Cl -> Clc1occ2c1CCC2 + [H][H]; broken C-H in c1occ2c1CCC2 498.9, Cl-H in Cl 431.1; formed C-Cl in Clc1occ2c1CCC2 423.9, H-H in [H][H] 435.4; ΔH 930.0 - 859.3 = 70.7 kJ/mol

O=[N+]([O-])c1cnc(Cl)nc1 + F -> O=[N+]([O-])c1cnc(F)nc1 + Cl; broken C-Cl in O=[N+]([O-])c1cnc(Cl)nc1 391.9, F-H in F 570.3; formed C-F in O=[N+]([O-])c1cnc(F)nc1 542.6, Cl-H in Cl 431.1; ΔH 962.2 - 973.7 = -11.5 kJ/mol